Reaction enthalpies from bond strengths (calculated, gas phase, 298.15 K, bond dissociation enthalpies in kJ/mol, from a machine-learned potential, ±2 kJ/mol):

CCc1c[nH]c(CO)n1 + ammonia, N → ethylamine, CCN + OCc1ncc[nH]1: ΔH 55 kJ/mol
  broken: C-C in CCc1c[nH]c(CO)n1 454, N-H in ammonia, N 449
  formed: C-N in ethylamine, CCN 356, C-H in OCc1ncc[nH]1 492

CCc1c[nH]c(N(C)C)n1 + ammonia, N → CN(C)N + CCc1c[nH]cn1: ΔH 127 kJ/mol
  broken: N-C in CCc1c[nH]c(N(C)C)n1 426, N-H in ammonia, N 449
  formed: N-N in CN(C)N 261, C-H in CCc1c[nH]cn1 487

CCc1c[nH]c(N)n1 + hydrogen bromide, Br → CCc1c[nH]c(Br)n1 + ammonia, N: ΔH 24 kJ/mol
  broken: C-N in CCc1c[nH]c(N)n1 459, Br-H in hydrogen bromide, Br 365
  formed: C-Br in CCc1c[nH]c(Br)n1 351, N-H in ammonia, N 449

CCc1c[nH]c(OC(C)=O)n1 + ammonia, N → CC(=O)ON + CCc1c[nH]cn1: ΔH 167 kJ/mol
  broken: O-C in CCc1c[nH]c(OC(C)=O)n1 443, N-H in ammonia, N 449
  formed: O-N in CC(=O)ON 238, C-H in CCc1c[nH]cn1 487

CCc1nc(C(=O)OC)c[nH]1 + water, O → methanol, CO + COC(=O)c1c[nH]c(C)n1: ΔH 60 kJ/mol
  broken: C-C in CCc1nc(C(=O)OC)c[nH]1 327, O-H in water, O 496
  formed: C-O in methanol, CO 384, C-H in COC(=O)c1c[nH]c(C)n1 379

CCc1nc(C(C)(C)C)c[nH]1 + hydrogen bromide, Br → CCc1nc(Br)c[nH]1 + isobutane, CC(C)C: ΔH 50 kJ/mol
  broken: C-C in CCc1nc(C(C)(C)C)c[nH]1 446, Br-H in hydrogen bromide, Br 365
  formed: C-Br in CCc1nc(Br)c[nH]1 356, C-H in isobutane, CC(C)C 405

CCc1nc(C(C)C)c[nH]1 + hydrogen bromide, Br → CC(C)c1c[nH]c(C(C)Br)n1 + hydrogen, [H][H]: ΔH 49 kJ/mol
  broken: C-H in CCc1nc(C(C)C)c[nH]1 362, Br-H in hydrogen bromide, Br 365
  formed: C-Br in CC(C)c1c[nH]c(C(C)Br)n1 243, H-H in hydrogen, [H][H] 435